Bonds broken and formed, calculated (gas phase, 298.15 K, bond dissociation enthalpies in kcal/mol, ±0.5 kcal/mol)

Fc1ccc(C2CN2)cc1 + ammonia (N) → NC1CN1 + fluorobenzene (Fc1ccccc1)
Broken: C-C in Fc1ccc(C2CN2)cc1 111.1, N-H in ammonia (N) 107.2
Formed: C-N in NC1CN1 95.2, C-H in fluorobenzene (Fc1ccccc1) 113.7
ΔH = 218.3 - 208.9 = 9.4 kcal/mol

Cc1cccc(O[N+](=O)[O-])c1 + hydrogen ([H][H]) → methane (C) + nitrooxybenzene (O=[N+]([O-])Oc1ccccc1)
Broken: C-C in Cc1cccc(O[N+](=O)[O-])c1 104.0, H-H in hydrogen ([H][H]) 104.1
Formed: C-H in methane (C) 104.7, C-H in nitrooxybenzene (O=[N+]([O-])Oc1ccccc1) 113.3
ΔH = 208.1 - 218.0 = -9.9 kcal/mol

CCc1cnccc1C1CC1 + water (O) → hydroxycyclopropane (OC1CC1) + 3-ethylpyridine (CCc1cccnc1)
Broken: C-C in CCc1cnccc1C1CC1 111.8, O-H in water (O) 118.6
Formed: C-O in hydroxycyclopropane (OC1CC1) 102.7, C-H in 3-ethylpyridine (CCc1cccnc1) 111.7
ΔH = 230.4 - 214.4 = 16.0 kcal/mol